## Calculated enthalpies of isomers (gas phase, 298.15 K)

### C13H20 (±0.2 kcal/mol)

isomer,enthalpy above the lowest of these (kcal/mol)
C#C[C@H]1CC[C@@H](CC)C[C@@H]1C1CC1,1.4
C#C[C@H]1CC[C@H](CC)C[C@@H]1C1CC1,0.4
C#C[C@H]1CC[C@@H](CC)C[C@H]1C1CC1,0.0
C#C[C@H]1CC[C@H](CC)C[C@H]1C1CC1,1.7

### C11H19NOS (±0.6 kcal/mol)

isomer,enthalpy above the lowest of these (kcal/mol)
CC(=O)N[C@H]1CC[C@H](S)[C@@H](C2CC2)C1,0.0
C=C[C@H](S/C=C\NC(C)=O)C(C)(C)C,8.7
C1C[C@H]2N[C@H]3CCSCC[C@@H]3C[C@H]2O1,9.9